**Bond dissociation enthalpies, computed (isolated molecules, 298.15 K, ±2 kJ/mol)**

Fc1ccc(CC(Br)C(F)F)cc1:

bond: radicals formed | bond dissociation enthalpy (kJ/mol)
- C-F: [F] (fluorine atom) + FC(F)C(Br)Cc1cc[c]cc1 | 529.7
- C-C: Fc1cc[c]cc1 + [CH2]C(Br)C(F)F | 428.9
- C-C: [CH2]c1ccc(F)cc1 + FC(F)[CH]Br | 329.6
- C-Br: Fc1ccc(C[CH]C(F)F)cc1 + [Br] (bromine atom) | 293.5
- C-C: Fc1ccc(C[CH]Br)cc1 + F[CH]F | 387.0
- C-F: F[CH]C(Br)Cc1ccc(F)cc1 + [F] (fluorine atom) | 488.6
- C-H: Fc1[c]cc(CC(Br)C(F)F)cc1 + [H] (hydrogen atom) | 482.5
- C-H: Fc1c[c]c(CC(Br)C(F)F)cc1 + [H] (hydrogen atom) | 474.0
- C-H: Fc1ccc([CH]C(Br)C(F)F)cc1 + [H] (hydrogen atom) | 366.3
- C-H: Fc1ccc(C[C](Br)C(F)F)cc1 + [H] (hydrogen atom) | 411.2
- C-H: F[C](F)C(Br)Cc1ccc(F)cc1 + [H] (hydrogen atom) | 417.0

Fc1ccc(CC(F)Br)cc1:

- C-F: [F] (fluorine atom) + FC(Br)Cc1cc[c]cc1 | 529.6
- C-C: Fc1cc[c]cc1 + [CH2]C(F)Br | 429.5
- C-C: [CH2]c1ccc(F)cc1 + F[CH]Br | 337.4
- C-F: Fc1ccc(C[CH]Br)cc1 + [F] (fluorine atom) | 468.5
- C-Br: F[CH]Cc1ccc(F)cc1 + [Br] (bromine atom) | 295.9
- C-H: Fc1[c]cc(CC(F)Br)cc1 + [H] (hydrogen atom) | 482.6
- C-H: Fc1c[c]c(CC(F)Br)cc1 + [H] (hydrogen atom) | 472.0
- C-H: Fc1ccc([CH]C(F)Br)cc1 + [H] (hydrogen atom) | 370.8
- C-H: F[C](Br)Cc1ccc(F)cc1 + [H] (hydrogen atom) | 412.5

N#CC(Br)CO:

- C-C: [C]#N + OC[CH]Br | 480.3
- C-Br: N#C[CH]CO + [Br] (bromine atom) | 251.6
- C-C: N#C[CH]Br + [CH2]O | 333.0
- C-O: [CH2]C(Br)C#N + [OH] (hydroxyl radical) | 392.2
- C-H: N#C[C](Br)CO + [H] (hydrogen atom) | 385.5
- C-H: N#CC(Br)[CH]O + [H] (hydrogen atom) | 389.7
- O-H: N#CC(Br)C[O] + [H] (hydrogen atom) | 450.4

N#CCC(Br)CCl:

- C-C: [C]#N + [CH2]C(Br)CCl | 489.7
- C-C: [CH2]C#N + ClC[CH]Br | 337.8
- C-Br: N#CC[CH]CCl + [Br] (bromine atom) | 288.2
- C-C: N#CC[CH]Br + [CH2]Cl | 370.2
- C-Cl: [CH2]C(Br)CC#N + [Cl] (chlorine atom) | 343.9
- C-H: N#C[CH]C(Br)CCl + [H] (hydrogen atom) | 389.4
- C-H: N#CC[C](Br)CCl + [H] (hydrogen atom) | 408.2
- C-H: N#CCC(Br)[CH]Cl + [H] (hydrogen atom) | 404.0